Enthalpies of isomers (computed, isolated molecules, 298.15 K)

C7H12N2 (±1.7 kJ/mol)

isomer,enthalpy above the lowest of these (kJ/mol)
C#C/C=C/N(C)CCN,226.7
C=C/C=C/N[C@H](N)C=C,141.3
N#C[C@H]1CCCCCN1,25.3
CC(C)(C)c1cn[nH]c1,6.4
CC(C)(C)c1ccn[nH]1,0.0

C7H9N3O3S2 (±3 kJ/mol)

isomer,enthalpy above the lowest of these (kJ/mol)
CO[C@]1(S)c2nonc2S[C@@H]1NC(C)=O,175.6
N[C@H]1O[C@H](Oc2ncns2)SC[C@@H]1C=O,0.0

C7H11Br (±0.8 kJ/mol)

isomer,enthalpy above the lowest of these (kJ/mol)
BrC/C=C\CC1CC1,5.0
BrC/C=C/CC1CC1,0.0

C11H10N2S (±1 kJ/mol)

isomer,enthalpy above the lowest of these (kJ/mol)
CS/C=C\C=N/c1ccc(C#N)cc1,12.5
CS/C=C\C=N\c1ccc(C#N)cc1,3.1
CS/C=C/C=N/c1ccc(C#N)cc1,0.6
CS/C=C/C=N\c1ccc(C#N)cc1,0.0

C9H14OS (±0.9 kJ/mol)

isomer,enthalpy above the lowest of these (kJ/mol)
CSC/C=C\C(=O)CC1CC1,5.4
CSC/C=C/C(=O)CC1CC1,0.0

C9H10O2S (±2 kJ/mol)

isomer,enthalpy above the lowest of these (kJ/mol)
CSc1cccc(C)c1C(=O)O,28.7
CSc1cc(C(=O)O)ccc1C,0.0

C3H4F2O3 (±1.5 kJ/mol)

isomer,enthalpy above the lowest of these (kJ/mol)
FC(F)[C@H]1COOO1,562.3
FC(F)[C@H]1OCOO1,364.2
O=C(CC(F)F)OO,255.3
O=C(OCF)[C@H](O)F,55.1
O=C(OCF)OCF,48.6
O=C(O)OCC(F)F,0.0

C16H24F3NOSSi (±1.4 kJ/mol)

isomer,enthalpy above the lowest of these (kJ/mol)
CS[C@H]1CC[C@H]([Si](C)(C)C)O[C@H]1[C@@H](c1cccnc1)C(F)(F)F,21.5
CS[C@H]1CC[C@H]([Si](C)(C)C)O[C@@H]1[C@H](c1cccnc1)C(F)(F)F,10.0
CS[C@H]1CC[C@@H]([Si](C)(C)C)O[C@H]1[C@@H](c1cccnc1)C(F)(F)F,4.8
CS[C@H]1CC[C@H]([Si](C)(C)C)O[C@@H]1[C@@H](c1cccnc1)C(F)(F)F,0.0